Calculated geometry (isolated molecules, Å, at the energy minimum)

48
C15H27NO4S
H 2.20 1.75 -2.45
H -1.71 -0.33 2.08
H 3.45 -1.79 -0.47
C 2.53 -0.33 -1.83
H -5.15 -0.77 -1.06
C -4.25 -1.58 0.47
C 1.06 -2.39 -0.07
C -0.99 1.54 1.44
H -0.49 -0.20 -0.34
H 3.24 0.34 1.30
O -4.32 -1.22 -0.91
O 1.65 -1.15 0.30
H 2.88 2.37 0.10
H -2.85 -2.51 1.75
H 4.64 0.14 0.24
C 3.24 1.56 -0.54
H -5.10 -2.23 0.71
C -4.36 -0.37 1.40
H 1.77 -3.20 0.10
H -2.15 -0.02 -0.87
S -0.38 -2.74 0.94
H 0.76 -2.39 -1.12
N 0.31 1.23 1.68
C -3.36 0.77 1.22
H -5.37 0.04 1.31
O 4.44 1.97 -1.16
C -1.53 -0.40 -0.06
H 0.68 0.31 1.48
H 0.96 2.00 1.72
H 1.74 -0.89 -2.34
C 2.85 -0.88 -0.44
H -3.52 1.50 2.01
H -3.55 1.29 0.28
H 4.13 4.00 -0.87
H -1.67 -2.31 -1.01
H 3.63 3.38 -2.46
H 1.19 1.20 -1.11
C -3.00 -2.42 0.67
H -4.29 -0.76 2.42
C 3.56 0.28 0.26
C 2.18 1.13 -1.56
H 3.43 -0.39 -2.45
C 4.37 3.28 -1.67
H -3.19 -3.43 0.30
C -1.71 -1.92 0.00
O -1.39 2.69 1.42
H 5.35 3.52 -2.08
C -1.90 0.33 1.23

Structure: CO[C@H]1CC[C@H](OCS[C@H]2C[C@H](O)CC[C@H](C(N)=O)C2)C1